## Isomers (computed, isolated molecules, 298.15 K)

### C7H13F3OSi (±2 kJ/mol)

isomer,relative enthalpy (kJ/mol)
C[Si](C)(C)CC(=O)CC(F)(F)F,0
C[Si](C)(C)[C@H](C=O)CC(F)(F)F,18
C[Si](C)(C)/C=C/COC(F)(F)F,79
C[Si](C)(C)[C@H]1C[C@H]1OC(F)(F)F,101
C[Si](C)(C)/C=C/OCC(F)(F)F,106
C[Si](C)(COC(F)(F)F)C1CC1,128

### C11H13FO (±1 kJ/mol)

isomer,relative enthalpy (kJ/mol)
COC[C@H]1C[C@H]1c1ccc(F)cc1,0
COC[C@H]1C[C@@H]1c1ccc(F)cc1,1